Calculated electron affinities of radicals (isolated molecules, 298.15 K, machine-learned potential, ±0.5 kcal/mol)

radical	anion	electron affinity (kcal/mol)
COC(=O)c1ccc(C[O])cn1	COC(=O)c1ccc(C[O-])cn1	59.4